Calculated isomers (gas phase, 298.15 K)

**C17H22N2O4 (±4 kJ/mol)**

isomer,relative enthalpy (kJ/mol)
CC(=O)Nc1ccc(C(=O)OC2CCCCC2)c(NC(C)=O)c1,0
CC(C)(C)[C@@H]1[C@@H]2CN[C@@H](C(=O)Oc3ccccc3[N+](=O)[O-])C[C@@H]21,563

**C9H9NO3 (±1 kJ/mol)**

isomer,relative enthalpy (kJ/mol)
O=C(O)C[C@@H]1O[C@@H]1c1ccncc1,0
O=C(O)C[C@@H]1O[C@H]1c1ccncc1,1

**C7H9BrS (±1.7 kJ/mol)**

isomer,relative enthalpy (kJ/mol)
CC[C@@H](Br)c1cccs1,0
BrCCCc1cccs1,1
CC(C)c1cscc1Br,9
CS[C@H]1C=C[C@@H](Br)C=C1,71
C=CC(C=C)S/C=C\Br,189

**C13H21BN3O4PS (±1.4 kJ/mol)**

isomer,relative enthalpy (kJ/mol)
C#C[C@@H]1[C@@H](C(C)(C)C)[C@@H]1S(=O)(=O)C[P@](CB(O)O)c1nc[nH]n1,0
C#C[C@@H]1[C@@H](C(C)(C)C)[C@@H]1S(=O)(=O)C[P@@](CB(O)O)c1nc[nH]n1,10
C#C[C@@H]1[C@@H](C(C)(C)C)[C@H]1S(=O)(=O)C[P@](CB(O)O)c1nc[nH]n1,29
C#C[C@@H]1[C@H](C(C)(C)C)[C@@H]1S(=O)(=O)C[P@](CB(O)O)c1nc[nH]n1,38

**C5H11N3O (±0.8 kJ/mol)**

isomer,relative enthalpy (kJ/mol)
CN(C)/C=N/C(=O)CN,0
CN(C)/C=N\C(=O)CN,27

**C6H11ClN4OS (±2 kJ/mol)**

isomer,relative enthalpy (kJ/mol)
N[C@@H](OCCCCl)Sc1ncn[nH]1,0
CN(C)c1sncc1[C@@](O)(Cl)NN,75